# Bond dissociation enthalpies, computed (gas phase, 298.15 K, some bonds left out, from a machine-learned potential, ±0.5 kcal/mol)

## CC(=O)OC1NC(=O)C1C(C)C

bond	radicals formed	bond dissociation enthalpy (kcal/mol)
C-C	C[CH]C1C(=O)NC1OC(C)=O + [CH3]	88.8
C-C	CC(=O)OC1[CH]C(=O)N1 + C[CH]C	91.4
C-O	CC([O])=O + CC(C)C1[CH]NC1=O	92.7
C-C	[CH3] + CC(C)C1C(=O)NC1O[C]=O	96.2
C-H	C[C](C)C1C(=O)NC1OC(C)=O + [H]	96.8
C-O	C[C]=O + CC(C)C1C(=O)NC1[O]	98.2
C-H	[CH2]C(=O)OC1NC(=O)C1C(C)C + [H]	98.5
C-H	CC(=O)OC1NC(=O)[C]1C(C)C + [H]	98.9
C-H	CC(=O)O[C]1NC(=O)C1C(C)C + [H]	100.3
C-H	[CH2]C(C)C1C(=O)NC1OC(C)=O + [H]	102.3
N-H	CC(=O)OC1[N]C(=O)C1C(C)C + [H]	112.0

## CC(C)c1cccc(NCCO)c1

bond	radicals formed	bond dissociation enthalpy (kcal/mol)
C-N	CC(C)c1cccc([NH])c1 + [CH2]CO	74.2
C-C	[CH3] + C[CH]c1cccc(NCCO)c1	76.6
C-C	[CH2]Nc1cccc(C(C)C)c1 + [CH2]O	79.0
N-H	CC(C)c1cccc([N]CCO)c1 + [H]	86.8
C-H	C[C](C)c1cccc(NCCO)c1 + [H]	86.9
C-H	CC(C)c1cccc(N[CH]CO)c1 + [H]	91.2
C-H	CC(C)c1cccc(NC[CH]O)c1 + [H]	93.6
C-O	[CH2]CNc1cccc(C(C)C)c1 + [OH]	95.6
C-N	CC(C)c1c[c]ccc1 + [NH]CCO	99.6
C-C	C[CH]C + OCCNc1c[c]ccc1	100.5
C-H	[CH2]C(C)c1cccc(NCCO)c1 + [H]	101.4
O-H	CC(C)c1cccc(NCC[O])c1 + [H]	105.7
C-H	CC(C)c1[c]c(NCCO)ccc1 + [H]	111.4
C-H	CC(C)c1c[c]cc(NCCO)c1 + [H]	112.3
C-H	CC(C)c1cc[c]c(NCCO)c1 + [H]	112.6
C-H	CC(C)c1[c]ccc(NCCO)c1 + [H]	113.2

## CC(=O)Oc1ccc(C)cn1

bond	radicals formed	bond dissociation enthalpy (kcal/mol)
C-O	C[C]=O + Cc1ccc([O])nc1	78.9
C-H	[CH2]c1ccc(OC(C)=O)nc1 + [H]	90.2
C-C	[CH3] + Cc1ccc(O[C]=O)nc1	92.2
C-O	CC([O])=O + Cc1cc[c]nc1	98.4
C-H	[CH2]C(=O)Oc1ccc(C)cn1 + [H]	98.6
C-C	CC(=O)Oc1cc[c]cn1 + [CH3]	105.0
C-H	CC(=O)Oc1ccc(C)[c]n1 + [H]	108.2
C-H	CC(=O)Oc1c[c]c(C)cn1 + [H]	112.4
C-H	CC(=O)Oc1[c]cc(C)cn1 + [H]	113.9

## N#Cc1c[nH]c(-c2ccccc2)n1

bond	radicals formed	bond dissociation enthalpy (kcal/mol)
N-H	N#CC1=C[N]C(c2ccccc2)=N1 + [H]	90.5
C-H	N#Cc1c[nH]c(-c2[c]cccc2)n1 + [H]	111.4
C-H	N#Cc1c[nH]c(-c2c[c]ccc2)n1 + [H]	113.1
C-H	N#Cc1c[nH]c(-c2cc[c]cc2)n1 + [H]	113.2
C-H	N#Cc1[c][nH]c(-c2ccccc2)n1 + [H]	121.7
C-C	N#Cc1c[nH][c]n1 + [c]1ccccc1	125.9
C-C	[C]#N + [c]1c[nH]c(-c2ccccc2)n1	138.3

## CC(O)=Cc1ccncc1

bond	radicals formed	bond dissociation enthalpy (kcal/mol)
O-H	CC([O])=Cc1ccncc1 + [H]	78.6
C-H	[CH2]C(O)=Cc1ccncc1 + [H]	86.3
C-C	[CH3] + O[C]=Cc1ccncc1	102.8
C-H	CC(O)=Cc1c[c]ncc1 + [H]	107.4
C-H	CC(O)=[C]c1ccncc1 + [H]	107.5
C-O	C[C]=Cc1ccncc1 + [OH]	109.2
C-H	CC(O)=Cc1[c]cncc1 + [H]	113.5
C-C	[CH]=C(C)O + [c]1ccncc1	118.1

## N#CCCSC(=O)CC1CCC1

bond	radicals formed	bond dissociation enthalpy (kcal/mol)
C-S	N#CCC[S] + O=[C]CC1CCC1	76.9
C-C	[CH2]C#N + [CH2]SC(=O)CC1CCC1	77.4
C-S	[CH2]CC#N + O=C([S])CC1CCC1	78.6
C-C	N#CCCS[C]=O + [CH2]C1CCC1	84.9
C-C	[CH2]C(=O)SCCC#N + [CH]1CCC1	86.4
C-H	N#CCCSC(=O)[CH]C1CCC1 + [H]	91.8
C-H	N#C[CH]CSC(=O)CC1CCC1 + [H]	92.8
C-H	N#CCCSC(=O)C[C]1CCC1 + [H]	97.6
C-H	N#CC[CH]SC(=O)CC1CCC1 + [H]	98.0
C-H	N#CCCSC(=O)CC1[CH]CC1 + [H]	100.5
C-H	N#CCCSC(=O)CC1C[CH]C1 + [H]	100.8
C-C	[C]#N + [CH2]CSC(=O)CC1CCC1	120.0

## CC(=O)NC=CCOO

bond	radicals formed	bond dissociation enthalpy (kcal/mol)
O-O	CC(=O)NC=CC[O] + [OH]	43.1
C-O	[CH2]C=CNC(C)=O + [O]O	54.4
C-N	C[C]=O + [NH]C=CCOO	84.2
O-H	CC(=O)NC=CCO[O] + [H]	85.0
C-C	[CH3] + O=[C]NC=CCOO	89.9
N-H	CC(=O)[N]C=CCOO + [H]	96.8
C-H	[CH2]C(=O)NC=CCOO + [H]	98.4
C-H	CC(=O)N[C]=CCOO + [H]	109.5
C-H	CC(=O)NC=[C]COO + [H]	112.0
C-N	CC([NH])=O + [CH]=CCOO	112.1

## O=CC1CCC(C(=O)O)CC1

bond	radicals formed	bond dissociation enthalpy (kcal/mol)
C-C	[CH]=O + O=C(O)C1CC[CH]CC1	82.9
C-H	O=C[C]1CCC(C(=O)O)CC1 + [H]	87.1
C-H	O=[C]C1CCC(C(=O)O)CC1 + [H]	89.4
C-H	O=CC1CC[C](C(=O)O)CC1 + [H]	91.2
C-C	O=CC1CC[CH]CC1 + O=[C]O	91.9
C-H	O=CC1[CH]CC(C(=O)O)CC1 + [H]	99.4
C-H	O=CC1C[CH]C(C(=O)O)CC1 + [H]	99.9
C-O	O=[C]C1CCC(C=O)CC1 + [OH]	109.3
O-H	[O]C(=O)C1CCC(C=O)CC1 + [H]	109.4